Reaction energies, calculated (gas phase, 298.15 K, machine-learned potential, ±3 kJ/mol):

reaction: type, heat of reaction (kJ/mol)
COC(=O)C(CC=O)C(=O)NCC1CC1 + C ⇌ CC1CC1 + CNC(=O)C(CC=O)C(=O)OC: exchange of groups with methane, 23
COC(=O)C(CC=O)C(=O)NCC1CC1 + [H][H] ⇌ CCCCNC(=O)C(CC=O)C(=O)OC: opening of the three-membered ring with hydrogen, -144
COC(=O)C(CC=O)C(=O)NCC1CC1 + O ⇌ COC(=O)C(CC(O)O)C(=O)NCC1CC1: hydration of the carbonyl group, -34
COC(=O)C(CC=O)C(=O)NCC1CC1 + ClCl ⇌ COC(=O)C(CC=O)C(=O)NC(Cl)C1CC1 + Cl: chlorination of a saturated carbon, -132
O=Cc1c[nH]c2cc(-c3ccccc3)ccc12 + NO ⇌ ON=Cc1c[nH]c2cc(-c3ccccc3)ccc12 + O: oxime formation, -49
O=Cc1c[nH]c2cc(-c3ccccc3)ccc12 + [H][H] ⇌ OCc1c[nH]c2cc(-c3ccccc3)ccc12: hydrogenation of the C=O bond, -51
O=Cc1c[nH]c2cc(-c3ccccc3)ccc12 + ClCl ⇌ O=Cc1c[nH]c2cc(-c3ccc(Cl)cc3)ccc12 + Cl: chlorination of the aromatic ring, -123
O=Cc1c[nH]c2cc(-c3ccccc3)ccc12 + CN ⇌ CN=Cc1c[nH]c2cc(-c3ccccc3)ccc12 + O: imine formation with methylamine, -18
CC(CC#N)S(C)(=O)=O + ClCl ⇌ CC(C(Cl)C#N)S(C)(=O)=O + Cl: chlorination of a saturated carbon, -95
CC(CC#N)S(C)(=O)=O + O ⇌ CC(CC(N)=O)S(C)(=O)=O: addition of water to the C≡N bond, -81
CC(CC#N)S(C)(=O)=O + C ⇌ C#N + CCC(C)S(C)(=O)=O: exchange of groups with methane, 37
CC(CC#N)S(C)(=O)=O + ClCl ⇌ CC(CC#N)S(=O)(=O)CCl + Cl: chlorination of a saturated carbon, -95
NC(=O)CNC(=O)C(C=O)CC=O + ClCl ⇌ NC(=O)CNC(=O)C(C=O)C(Cl)C=O + Cl: chlorination of a saturated carbon, -100
NC(=O)CNC(=O)C(C=O)CC=O + CO ⇌ COC(O)CC(C=O)C(=O)NCC(N)=O: addition of methanol to the carbonyl group, -42
NC(=O)CNC(=O)C(C=O)CC=O + [H][H] ⇌ NC(=O)CNC(=O)C(C=O)CCO: hydrogenation of the C=O bond, -68
NC(=O)CNC(=O)C(C=O)CC=O + CN ⇌ CN=CCC(C=O)C(=O)NCC(N)=O + O: imine formation with methylamine, -29
CC(=O)CNc1cccc(C2CC2)c1 + C#N ⇌ CC(O)(C#N)CNc1cccc(C2CC2)c1: addition of hydrogen cyanide to the carbonyl group, -44
CC(=O)CNc1cccc(C2CC2)c1 + NO ⇌ CC(CNc1cccc(C2CC2)c1)=NO + O: oxime formation, -37
CC(=O)CNc1cccc(C2CC2)c1 + CO ⇌ COC(C)(O)CNc1cccc(C2CC2)c1: addition of methanol to the carbonyl group, -37
CC(=O)CNc1cccc(C2CC2)c1 + [H][H] ⇌ CC(=O)CNc1cccc(C(C)C)c1: opening of the three-membered ring with hydrogen, -153
NCC1CCC(C=O)C1 + O ⇌ NCC1CCC(C(O)O)C1: hydration of the carbonyl group, -27
NCC1CCC(C=O)C1 + NO ⇌ NCC1CCC(C=NO)C1 + O: oxime formation, -51
NCC1CCC(C=O)C1 + ClCl ⇌ NCC1CCC(Cl)(C=O)C1 + Cl: chlorination of a saturated carbon, -127
NCC1CCC(C=O)C1 + CO ⇌ COC(O)C1CCC(CN)C1: addition of methanol to the carbonyl group, -46
CCc1nc(C(=O)OC)cc(C(F)(F)F)n1 + ClCl ⇌ COC(=O)c1cc(C(F)(F)F)nc(C(C)Cl)n1 + Cl: chlorination of a saturated carbon, -117
CCc1nc(C(=O)OC)cc(C(F)(F)F)n1 + C ⇌ CC + COC(=O)c1cc(C(F)(F)F)nc(C)n1: exchange of groups with methane, 11
CCc1nc(C(=O)OC)cc(C(F)(F)F)n1 + O[N+](=O)[O-] ⇌ CCc1nc(C(=O)OC)c([N+](=O)[O-])c(C(F)(F)F)n1 + O: nitration of the aromatic ring with nitric acid, -63
CCc1nc(C(=O)OC)cc(C(F)(F)F)n1 + C ⇌ CCc1nc(C)cc(C(F)(F)F)n1 + COC=O: exchange of groups with methane, 12
NC(=O)c1ccc(C=O)o1 + O[N+](=O)[O-] ⇌ NC(=O)c1cc([N+](=O)[O-])c(C=O)o1 + O: nitration of the aromatic ring with nitric acid, -95
NC(=O)c1ccc(C=O)o1 + [H][H] ⇌ NC(=O)c1ccc(CO)o1: hydrogenation of the C=O bond, -67
NC(=O)c1ccc(C=O)o1 + C ⇌ Cc1ccc(C=O)o1 + NC=O: exchange of groups with methane, 27
NC(=O)c1ccc(C=O)o1 + C#N ⇌ N#CC(O)c1ccc(C(N)=O)o1: addition of hydrogen cyanide to the carbonyl group, -38
CC(C)(C)CCc1cccc(C(N)=O)c1 + O[N+](=O)[O-] ⇌ CC(C)(C)CCc1ccc([N+](=O)[O-])c(C(N)=O)c1 + O: nitration of the aromatic ring with nitric acid, -104
CC(C)(C)CCc1cccc(C(N)=O)c1 + O[N+](=O)[O-] ⇌ CC(C)(C)CCc1cc(C(N)=O)ccc1[N+](=O)[O-] + O: nitration of the aromatic ring with nitric acid, -117
CC(C)(C)CCc1cccc(C(N)=O)c1 + ClCl ⇌ CC(C)(C)C(Cl)Cc1cccc(C(N)=O)c1 + Cl: chlorination of a saturated carbon, -129
CC(C)(C)CCc1cccc(C(N)=O)c1 + O ⇌ CC(C)(C)CCc1cccc(C(=O)O)c1 + N: hydrolysis of the C(=O)-N bond, -1
COc1cccc(C=CCF)c1 + Cl ⇌ COc1cccc(CC(Cl)CF)c1: addition of hydrogen chloride to the C=C bond, -57
COc1cccc(C=CCF)c1 + BrBr ⇌ COc1cccc(C(Br)C(Br)CF)c1: addition of bromine to the C=C bond, -107
COc1cccc(C=CCF)c1 + ClCl ⇌ COc1cccc(C=CC(F)Cl)c1 + Cl: chlorination of a saturated carbon, -130
COc1cccc(C=CCF)c1 + C=CC=C ⇌ COc1cccc(C2CC=CCC2CF)c1: Diels-Alder reaction with 1,3-butadiene, -162
COC(=O)CC=NCC(=O)O + ClCl ⇌ COC(=O)C(Cl)C=NCC(=O)O + Cl: chlorination of a saturated carbon, -99
COC(=O)CC=NCC(=O)O + C ⇌ CC=NCC(=O)O + COC(C)=O: exchange of groups with methane, 2
COC(=O)CC=NCC(=O)O + [H][H] ⇌ COC(=O)CCNCC(=O)O: hydrogenation of the C=N bond, -96
COC(=O)CC=NCC(=O)O + C ⇌ CC(=O)O + CN=CCC(=O)OC: exchange of groups with methane, 6
C=CC=C(C(N)=O)C(=O)CC(C)=O + CO ⇌ C=CC=C(C(N)=O)C(=O)CC(C)(O)OC: addition of methanol to the carbonyl group, -44
C=CC=C(C(N)=O)C(=O)CC(C)=O + NO ⇌ C=CC=C(C(N)=O)C(CC(C)=O)=NO + O: oxime formation, -38
C=CC=C(C(N)=O)C(=O)CC(C)=O + CO ⇌ C=CC=C(C(N)=O)C(O)(CC(C)=O)OC: addition of methanol to the carbonyl group, -29
C=CC=C(C(N)=O)C(=O)CC(C)=O + C=CC=C ⇌ C=CC1CC=CCC1(C(N)=O)C(=O)CC(C)=O: Diels-Alder reaction with 1,3-butadiene, -134